Calculated isomers (isolated molecules, 298.15 K, ±0.2 kcal/mol):

C7H7N7:

isomer: ΔH relative to the lowest isomer listed (kcal/mol)
- C=Cc1ncn(/C=C\n2cnnn2)n1: 3.1
- C=Cc1ncn(/C=C/n2cnnn2)n1: 0.0

C9H14O2:

- O=C(O)C1C[C@@H]2CCC[C@H]2C1: 8.2
- O=C(O)[C@H]1C[C@H]2CCC[C@H]2C1: 0.0
- O=C(O)[C@@H]1C[C@H]2CCC[C@H]2C1: 0.1

C6H11NO2:

- C=CCCOCC(N)=O: 33.6
- O=CC1CCN(O)CC1: 61.5
- O=C(O)[C@@H]1CCCCN1: 9.3
- O=C(O)C1CCNCC1: 10.2
- C=C(C)COCC(N)=O: 31.6
- O=C(O)N1CCCCC1: 0.0
- O=CN1CCC(O)CC1: 17.0
- O=C[C@@H]1CCC[C@@H](O)N1: 27.3